## Conformers (calculated, gas phase, atoms numbered as in the SMILES, hydrogens last, ±0.1 kcal/mol)

### CS(=O)(=O)[C@@H](Cl)CC(F)F

conformer: shape | energy above the lowest (kcal/mol)
1: C1-S2-C5-Cl6 57°; S2-C5-C7-C8 174°; C5-C7-C8-F9 -58° | 0.00
2: C1-S2-C5-Cl6 53°; S2-C5-C7-C8 74°; C5-C7-C8-F9 57° | 0.46
3: C1-S2-C5-Cl6 55°; S2-C5-C7-C8 160°; C5-C7-C8-F9 64° | 1.53
4: C1-S2-C5-Cl6 -53°; S2-C5-C7-C8 78°; C5-C7-C8-F9 176° | 1.77
5: C1-S2-C5-Cl6 53°; S2-C5-C7-C8 158°; C5-C7-C8-F9 -176° | 2.40

### C=C(C)C(=C=O)CC(C)C

1: C1-C2-C4-C5 -177°; C2-C4-C7-C8 75°; C4-C7-C8-C9 64° | 0.00
2: C1-C2-C4-C5 -179°; C2-C4-C7-C8 97°; C4-C7-C8-C9 -59° | 1.40
3: C1-C2-C4-C5 -178°; C2-C4-C7-C8 96°; C4-C7-C8-C9 -59° | 1.51
4: C1-C2-C4-C5 35°; C2-C4-C7-C8 66°; C4-C7-C8-C9 64° | 2.38
5: C1-C2-C4-C5 33°; C2-C4-C7-C8 84°; C4-C7-C8-C9 175° | 3.45

### O=C(O)CCOC(=O)/C=C/c1cccs1

1: O1-C2-O3-H16 1°; O1-C2-C4-C5 22°; C2-C4-C5-O6 69°; C4-C5-O6-C7 82°; C5-O6-C7-O8 0° | 0.00
2: O1-C2-O3-H16 -1°; O1-C2-C4-C5 123°; C2-C4-C5-O6 -57°; C4-C5-O6-C7 -80°; C5-O6-C7-O8 -2° | 0.47
3: O1-C2-O3-H16 0°; O1-C2-C4-C5 1°; C2-C4-C5-O6 -175°; C4-C5-O6-C7 -79°; C5-O6-C7-O8 1° | 0.69
4: O1-C2-O3-H16 -1°; O1-C2-C4-C5 -22°; C2-C4-C5-O6 -68°; C4-C5-O6-C7 -81°; C5-O6-C7-O8 1° | 1.06
5: O1-C2-O3-H16 0°; O1-C2-C4-C5 -1°; C2-C4-C5-O6 173°; C4-C5-O6-C7 80°; C5-O6-C7-O8 -1° | 1.08

### O=C(O)CCOC(=O)/C=C\c1cccs1

1: O1-C2-O3-H16 0°; O1-C2-C4-C5 2°; C2-C4-C5-O6 -174°; C4-C5-O6-C7 -80°; C5-O6-C7-O8 1° | 0.00
2: O1-C2-O3-H16 1°; O1-C2-C4-C5 28°; C2-C4-C5-O6 68°; C4-C5-O6-C7 81°; C5-O6-C7-O8 0° | 0.05
3: O1-C2-O3-H16 -1°; O1-C2-C4-C5 -21°; C2-C4-C5-O6 -70°; C4-C5-O6-C7 176°; C5-O6-C7-O8 2° | 0.14
4: O1-C2-O3-H16 0°; O1-C2-C4-C5 -1°; C2-C4-C5-O6 180°; C4-C5-O6-C7 178°; C5-O6-C7-O8 0° | 0.46
5: O1-C2-O3-H16 7°; O1-C2-C4-C5 -61°; C2-C4-C5-O6 -61°; C4-C5-O6-C7 178°; C5-O6-C7-O8 3° | 1.00